Bonds broken and formed, calculated (isolated molecules, 298.15 K, bond dissociation enthalpies in kcal/mol, machine-learned potential, ±0.6 kcal/mol):

Cc1cccc(C=CCC#N)c1 + water, O -> Cc1cccc(C=CO)c1 + acetonitrile, CC#N: ΔH 7.0 kcal/mol
  broken: C-C in Cc1cccc(C=CCC#N)c1 94.1, O-H in water, O 118.6
  formed: C-O in Cc1cccc(C=CO)c1 109.4, C-H in acetonitrile, CC#N 96.3

Cc1cccc(C=CCC=O)c1 + methane, C -> ethane, CC + O=CCC=Cc1ccccc1: ΔH 5.4 kcal/mol
  broken: C-C in Cc1cccc(C=CCC=O)c1 103.1, C-H in methane, C 104.7
  formed: C-C in ethane, CC 90.0, C-H in O=CCC=Cc1ccccc1 112.4

Cc1cccc(C=CCCN)c1 + hydrogen chloride, Cl -> Cc1cc(C=CCCN)ccc1Cl + hydrogen, [H][H]: ΔH 13.7 kcal/mol
  broken: C-H in Cc1cccc(C=CCCN)c1 112.8, Cl-H in hydrogen chloride, Cl 103.0
  formed: C-Cl in Cc1cc(C=CCCN)ccc1Cl 98.0, H-H in hydrogen, [H][H] 104.1

Cc1cccc(C=CCCc2ccccc2)c1 + hydrogen chloride, Cl -> Cc1cccc(C=CCCCl)c1 + benzene, c1ccccc1: ΔH 8.6 kcal/mol
  broken: C-C in Cc1cccc(C=CCCc2ccccc2)c1 103.3, Cl-H in hydrogen chloride, Cl 103.0
  formed: C-Cl in Cc1cccc(C=CCCCl)c1 85.1, C-H in benzene, c1ccccc1 112.6

FC(F)(F)c1cccc(C=CCBr)c1 + hydrogen, [H][H] -> bromomethane, CBr + C=Cc1cccc(C(F)(F)F)c1: ΔH -6.5 kcal/mol
  broken: C-C in FC(F)(F)c1cccc(C=CCBr)c1 101.0, H-H in hydrogen, [H][H] 104.1
  formed: C-H in bromomethane, CBr 100.6, C-H in C=Cc1cccc(C(F)(F)F)c1 111.0